# Vibrations (computed, gas phase, harmonic)

## C=CC(=C)C1CCC1, C8H12

Frequencies (harmonic, cm-1): 76, 147, 158, 175, 274, 313, 440, 494, 520, 603, 685, 755, 777, 795, 890, 913, 916, 924, 942, 962, 978, 1019, 1036, 1060, 1085, 1139, 1203, 1247, 1257, 1264, 1272, 1286, 1300, 1324, 1400, 1436, 1469, 1483, 1491, 1518, 1644, 1687, 3035, 3062, 3066, 3069, 3117, 3123, 3136, 3149, 3152, 3162, 3243, 3248
Zero-point energy: 111.4 kcal/mol
Entropy at 298.15 K (vibrations below 60 cm^-1 counted as 60): 368.3 J/(mol K)
Rotational constants (GHz): 3.367, 1.575, 1.161

## NC(=O)[C@]12CN[C@H](NO)C[C@H]1CC[C@H](COc1c[nH]nn1)C2, C13H22N6O3

Frequencies (harmonic, cm-1): 21, 26, 44, 53, 65, 94, 113, 132, 148, 174, 186, 206, 215, 238, 274, 280, 293, 311, 332, 338, 356, 384, 402, 423, 446, 476, 484, 500, 528, 554, 561, 584, 608, 633, 674, 681, 692, 716, 727, 756, 773, 806, 832, 850, 885, 891, 929, 943, 952, 972, 981, 1009, 1012, 1028, 1038, 1057, 1064, 1067, 1075, 1087, 1097, 1120, 1137, 1138, 1151, 1156, 1169, 1192, 1201, 1230, 1241, 1262, 1266, 1280, 1289, 1305, 1317, 1337, 1339, 1348, 1352, 1358, 1364, 1366, 1370, 1380, 1389, 1395, 1408, 1412, 1423, 1426, 1475, 1481, 1484, 1491, 1492, 1498, 1501, 1507, 1520, 1622, 1623, 1743, 2994, 2996, 2999, 3004, 3028, 3039, 3049, 3055, 3061, 3069, 3081, 3084, 3088, 3113, 3123, 3304, 3479, 3498, 3612, 3670, 3752, 3842
Zero-point energy: 235.3 kcal/mol
Entropy at 298.15 K (vibrations below 60 cm^-1 counted as 60): 613.1 J/(mol K)
Rotational constants (GHz): 0.473, 0.145, 0.131

## NC(=O)[C@]12CN[C@H](NO)C[C@@H]1CC[C@H](COc1c[nH]nn1)C2, C13H22N6O3

Frequencies (harmonic, cm-1): 25, 31, 44, 59, 72, 92, 112, 123, 152, 166, 218, 225, 237, 285, 296, 310, 331, 334, 352, 364, 369, 395, 411, 431, 445, 465, 497, 509, 518, 549, 571, 581, 589, 606, 664, 679, 692, 698, 714, 753, 768, 819, 826, 851, 876, 892, 924, 939, 960, 974, 981, 998, 1019, 1035, 1051, 1053, 1061, 1078, 1086, 1088, 1105, 1116, 1131, 1137, 1147, 1160, 1182, 1191, 1205, 1225, 1234, 1254, 1265, 1272, 1289, 1304, 1311, 1326, 1338, 1347, 1351, 1359, 1366, 1376, 1378, 1386, 1388, 1399, 1404, 1407, 1429, 1437, 1468, 1486, 1491, 1496, 1497, 1505, 1505, 1509, 1523, 1620, 1631, 1751, 2936, 2949, 2956, 3021, 3022, 3043, 3060, 3061, 3062, 3067, 3073, 3085, 3103, 3118, 3143, 3302, 3464, 3529, 3592, 3671, 3719, 3842
Zero-point energy: 235.5 kcal/mol
Entropy at 298.15 K (vibrations below 60 cm^-1 counted as 60): 603.9 J/(mol K)
Rotational constants (GHz): 0.805, 0.134, 0.127